## Calculated bond dissociation enthalpy by substituent (isolated molecules, 298.15 K, machine-learned potential, ±0.03 eV)

| substituent | molecule | product | bond dissociation enthalpy (eV) |
| --- | --- | --- | --- |
| phenyl | CNS(=O)(=O)c1cccc(-c2ccccc2)c1 | C[NH] + O=[S](=O)c1cccc(-c2ccccc2)c1 | 3.227 |
| hydroxymethyl | CNS(=O)(=O)c1cccc(CO)c1 | C[NH] + O=[S](=O)c1cccc(CO)c1 | 3.209 |
| vinyl | C=Cc1cccc(S(=O)(=O)NC)c1 | C=Cc1cccc([S](=O)=O)c1 + C[NH] | 3.227 |
| nitro | CNS(=O)(=O)c1cccc([N+](=O)[O-])c1 | C[NH] + O=[N+]([O-])c1cccc([S](=O)=O)c1 | 3.242 |
| carboxy | CNS(=O)(=O)c1cccc(C(=O)O)c1 | C[NH] + O=C(O)c1cccc([S](=O)=O)c1 | 3.241 |
| ethynyl | C#Cc1cccc(S(=O)(=O)NC)c1 | C#Cc1cccc([S](=O)=O)c1 + C[NH] | 3.239 |
| isopropyl | CNS(=O)(=O)c1cccc(C(C)C)c1 | C[NH] + CC(C)c1cccc([S](=O)=O)c1 | 3.220 |
| H | CNS(=O)(=O)c1ccccc1 | C[NH] + O=[S](=O)c1ccccc1 | 3.222 |